**Bonds broken and formed, computed (isolated molecules, 298.15 K, bond dissociation enthalpies in kJ/mol, machine-learned potential, ±2 kJ/mol)**

CC(=O)Nc1cccc(C=CCCl)c1 + [H][H] (hydrogen) -> Cl (hydrogen chloride) + CC=Cc1cccc(NC(C)=O)c1
Broken: Cl-C in CC(=O)Nc1cccc(C=CCCl)c1 272, H-H in [H][H] (hydrogen) 435
Formed: Cl-H in Cl (hydrogen chloride) 431, C-H in CC=Cc1cccc(NC(C)=O)c1 347
ΔH = 707 - 778 = -71 kJ/mol

CC(C)(C)CNC(=O)CC(=O)O + Br (hydrogen bromide) -> O=C(O)CC(=O)NCBr + CC(C)C (isobutane)
Broken: C-C in CC(C)(C)CNC(=O)CC(=O)O 346, Br-H in Br (hydrogen bromide) 365
Formed: C-Br in O=C(O)CC(=O)NCBr 273, C-H in CC(C)C (isobutane) 405
ΔH = 711 - 678 = 33 kJ/mol